## Calculated bond strengths (gas phase, 298.15 K, ±0.4 kcal/mol)

### O=C(CF)OCC1CC1

bond: radicals formed, bond dissociation enthalpy (kcal/mol)
C-O: [O]C(=O)CF + [CH2]C1CC1, 89.2
C-C: O=[C]OCC1CC1 + [CH2]F, 90.6
C-H: O=C([CH]F)OCC1CC1 + hydrogen atom ([H]), 93.6
C-H: O=C(CF)O[CH]C1CC1 + hydrogen atom ([H]), 96.7
C-C: [CH2]OC(=O)CF + [CH]1CC1, 99.5
C-O: O=[C]CF + [O]CC1CC1, 99.6
C-F: [CH2]C(=O)OCC1CC1 + fluorine atom ([F]), 104.6
C-H: O=C(CF)OC[C]1CC1 + hydrogen atom ([H]), 107.5
C-H: O=C(CF)OCC1[CH]C1 + hydrogen atom ([H]), 109.2

### O=C(CF)OCCl

C-Cl: [CH2]OC(=O)CF + chlorine atom ([Cl]), 81.9
C-O: [O]C(=O)CF + [CH2]Cl, 87.1
C-C: O=[C]OCCl + [CH2]F, 90.8
C-H: O=C([CH]F)OCCl + hydrogen atom ([H]), 92.9
C-O: O=[C]CF + [O]CCl, 95.0
C-H: O=C(CF)O[CH]Cl + hydrogen atom ([H]), 98.4
C-F: [CH2]C(=O)OCCl + fluorine atom ([F]), 103.2

### O=C(CF)OCO

C-C: O=[C]OCO + [CH2]F, 91.6
C-H: O=C([CH]F)OCO + hydrogen atom ([H]), 93.4
C-O: [O]C(=O)CF + [CH2]O, 94.7
C-O: O=[C]CF + [O]CO, 98.4
C-H: O=C(CF)O[CH]O + hydrogen atom ([H]), 98.5
C-O: [CH2]OC(=O)CF + hydroxyl radical ([OH]), 100.9
C-F: [CH2]C(=O)OCO + fluorine atom ([F]), 104.0
O-H: [O]COC(=O)CF + hydrogen atom ([H]), 107.5